Calculated enthalpies of isomers (gas phase, 298.15 K, ±0.5 kcal/mol):

C16H23ClN2O3S:

isomer,enthalpy above the lowest of these (kcal/mol)
CCO[C@@]1(C)CC[C@@H]2[C@@H]1CC[C@]2(Cl)NS(=O)(=O)c1cccnc1,12.4
CCO[C@@]1(C)CC[C@@H]2[C@@H]1CC[C@@]2(Cl)NS(=O)(=O)c1cccnc1,9.3
CCO[C@@]1(C)CC[C@H]2[C@@H]1CC[C@]2(Cl)NS(=O)(=O)c1cccnc1,1.6
CCO[C@@]1(C)CC[C@@H]2[C@H]1CC[C@]2(Cl)NS(=O)(=O)c1cccnc1,0.0

C10H11FO3:

isomer,enthalpy above the lowest of these (kcal/mol)
O=C(CCO)[C@@H](O)c1ccc(F)cc1,0.5
O=C(Cc1ccc(F)cc1)[C@@H](O)CO,0.0